# Effects of one substituent (calculated, isolated molecules, 298.15 K, ±0.4 to 0.8 kcal/mol)

## Bond dissociation enthalpy

substituent,molecule,product,bond dissociation enthalpy (kcal/mol)
hydroxy,NC(O)CCl,[NH2] + O[CH]CCl,88.0
isopropyl,CC(C)C(N)CCl,CC(C)[CH]CCl + [NH2],85.1
allyl,C=CCC(N)CCl,C=CC[CH]CCl + [NH2],86.6
amino,NC(N)CCl,[NH2] + N[CH]CCl,80.5
carboxymethyl,NC(CCl)CC(=O)O,[NH2] + O=C(O)C[CH]CCl,87.1
4-cyanophenyl,N#Cc1ccc(C(N)CCl)cc1,N#Cc1ccc([CH]CCl)cc1 + [NH2],75.7
H,NCCCl,[NH2] + [CH2]CCl,86.2
propargyl,C#CCC(N)CCl,C#CC[CH]CCl + [NH2],87.1
methyl,CC(N)CCl,C[CH]CCl + [NH2],85.7
2-hydroxyethyl,NC(CCl)CCO,[NH2] + OCC[CH]CCl,87.3
dimethylamino,CN(C)C(N)CCl,CN(C)[CH]CCl + [NH2],78.0
methoxymethyl,COCC(N)CCl,COC[CH]CCl + [NH2],86.9

substituent,molecule,product,bond dissociation enthalpy (kcal/mol)
carboxymethyl,Cc1ccc(CC(=O)O)cc1,Cc1c[c]c(CC(=O)O)cc1 + [H],112.7
vinyl,C=Cc1ccc(C)cc1,C=Cc1[c]cc(C)cc1 + [H],112.7
fluoromethyl,Cc1ccc(CF)cc1,Cc1c[c]c(CF)cc1 + [H],112.4
nitrosooxy,Cc1ccc(ON=O)cc1,Cc1c[c]c(ON=O)cc1 + [H],114.7
methoxy,COc1ccc(C)cc1,COc1[c]cc(C)cc1 + [H],112.4
methyl,Cc1ccc(C)cc1,Cc1[c]cc(C)cc1 + [H],112.3
4-methylphenyl,Cc1ccc(-c2ccc(C)cc2)cc1,Cc1c[c]c(-c2ccc(C)cc2)cc1 + [H],112.3
fluoro,Cc1ccc(F)cc1,Cc1c[c]c(F)cc1 + [H],115.0
peroxycarboxy,Cc1ccc(C(=O)OO)cc1,Cc1c[c]c(C(=O)OO)cc1 + [H],114.8
azidocarbonyl,Cc1ccc(C(=O)N=[N+]=[N-])cc1,Cc1c[c]c(C(=O)N=[N+]=[N-])cc1 + [H],113.4
2-hydroxyethyl,Cc1ccc(CCO)cc1,Cc1c[c]c(CCO)cc1 + [H],112.4
methylthio,CSc1ccc(C)cc1,CSc1[c]cc(C)cc1 + [H],111.3
carboxy,Cc1ccc(C(=O)O)cc1,Cc1c[c]c(C(=O)O)cc1 + [H],113.7
propynyl,CC#Cc1ccc(C)cc1,CC#Cc1[c]cc(C)cc1 + [H],113.6
phosphono,Cc1ccc(P(=O)(O)O)cc1,Cc1c[c]c(P(=O)(O)O)cc1 + [H],114.1
trifluoromethyl,Cc1ccc(C(F)(F)F)cc1,Cc1c[c]c(C(F)(F)F)cc1 + [H],113.9
dimethylamino,Cc1ccc(N(C)C)cc1,Cc1c[c]c(N(C)C)cc1 + [H],111.0
chloromethyl,Cc1ccc(CCl)cc1,Cc1c[c]c(CCl)cc1 + [H],113.0
azido,Cc1ccc(N=[N+]=[N-])cc1,Cc1c[c]c(N=[N+]=[N-])cc1 + [H],113.6
allyl,C=CCc1ccc(C)cc1,C=CCc1[c]cc(C)cc1 + [H],112.5

## Loss of hydrogen from the alcohol

substituent,molecule,product,reaction enthalpy (kcal/mol)
benzyl,O=P(O)(O)OCC(O)CCc1ccccc1,O=C(CCc1ccccc1)COP(=O)(O)O + [H][H],17.2
tert-butyl,CC(C)(C)CC(O)COP(=O)(O)O,CC(C)(C)CC(=O)COP(=O)(O)O + [H][H],13.8
nitro,O=[N+]([O-])CC(O)COP(=O)(O)O,O=C(COP(=O)(O)O)C[N+](=O)[O-] + [H][H],20.9
carbamoyl,NC(=O)CC(O)COP(=O)(O)O,NC(=O)CC(=O)COP(=O)(O)O + [H][H],16.6
H,CC(O)COP(=O)(O)O,CC(=O)COP(=O)(O)O + [H][H],16.7
cyano,N#CCC(O)COP(=O)(O)O,N#CCC(=O)COP(=O)(O)O + [H][H],24.7
trifluoromethyl,O=P(O)(O)OCC(O)CC(F)(F)F,O=C(COP(=O)(O)O)CC(F)(F)F + [H][H],18.5
methylthio,CSCC(O)COP(=O)(O)O,CSCC(=O)COP(=O)(O)O + [H][H],16.5